# Calculated conformers of CC(=O)NCNC#Cc1nnsn1 (isolated molecules, atoms numbered as in the SMILES, hydrogens last, from a machine-learned potential, ±0.004 eV)

conformer: shape | ΔE (eV)
- 1: C1-C2-N4-C5 -177°; C2-N4-C5-N6 66°; N4-C5-N6-C7 64° | 0.000
- 2: C1-C2-N4-C5 -177°; C2-N4-C5-N6 65°; N4-C5-N6-C7 66° | 0.011
- 3: C1-C2-N4-C5 -173°; C2-N4-C5-N6 64°; N4-C5-N6-C7 66° | 0.014
- 4: C1-C2-N4-C5 -174°; C2-N4-C5-N6 64°; N4-C5-N6-C7 155° | 0.098
- 5: C1-C2-N4-C5 163°; C2-N4-C5-N6 -96°; N4-C5-N6-C7 48° | 0.155